**Calculated bonds broken and formed (isolated molecules, 298.15 K, bond dissociation enthalpies in kJ/mol, from a machine-learned potential, ±3 kJ/mol)**

C=CC(Cl)CC(C=C)c1ccc(F)cc1 + chloromethane, CCl -> C=CC(CC)c1ccc(F)cc1 + C=CC(Cl)Cl
Broken: C-C in C=CC(Cl)CC(C=C)c1ccc(F)cc1 320.8, C-Cl in chloromethane, CCl 349.7
Formed: C-C in C=CC(CC)c1ccc(F)cc1 378.6, C-Cl in C=CC(Cl)Cl 272.9
ΔH = 670.5 - 651.5 = 19.0 kJ/mol